# Computed effects of one substituent (isolated molecules, 298.15 K, machine-learned potential, ±0.6 kcal/mol)

## Bond dissociation enthalpy

{"substituent": "amino", "molecule": "CS(=O)CSC(=O)CN", "product": "CS(=O)C[S] + NC[C]=O", "bond_dissociation_enthalpy_kcal_per_mol": 74.6}
{"substituent": "H", "molecule": "CC(=O)SCS(C)=O", "product": "C[C]=O + CS(=O)C[S]", "bond_dissociation_enthalpy_kcal_per_mol": 75.8}
{"substituent": "tert-butyl", "molecule": "CS(=O)CSC(=O)CC(C)(C)C", "product": "CS(=O)C[S] + CC(C)(C)C[C]=O", "bond_dissociation_enthalpy_kcal_per_mol": 75.8}
{"substituent": "trifluoromethoxy", "molecule": "CS(=O)CSC(=O)COC(F)(F)F", "product": "CS(=O)C[S] + O=[C]COC(F)(F)F", "bond_dissociation_enthalpy_kcal_per_mol": 75.8}
{"substituent": "phenyl", "molecule": "CS(=O)CSC(=O)Cc1ccccc1", "product": "CS(=O)C[S] + O=[C]Cc1ccccc1", "bond_dissociation_enthalpy_kcal_per_mol": 76.0}
{"substituent": "4-aminophenyl", "molecule": "CS(=O)CSC(=O)Cc1ccc(N)cc1", "product": "CS(=O)C[S] + Nc1ccc(C[C]=O)cc1", "bond_dissociation_enthalpy_kcal_per_mol": 76.2}
{"substituent": "trimethylsilyl", "molecule": "CS(=O)CSC(=O)C[Si](C)(C)C", "product": "CS(=O)C[S] + C[Si](C)(C)C[C]=O", "bond_dissociation_enthalpy_kcal_per_mol": 76.7}
{"substituent": "benzyl", "molecule": "CS(=O)CSC(=O)CCc1ccccc1", "product": "CS(=O)C[S] + O=[C]CCc1ccccc1", "bond_dissociation_enthalpy_kcal_per_mol": 78.0}

## Hydration of the carbonyl group with O

{"substituent": "amino", "molecule": "COC(=O)CC(=O)CN", "product": "COC(=O)CC(O)(O)CN", "reaction_enthalpy_kcal_per_mol": -11.8}
{"substituent": "peroxycarboxy", "molecule": "COC(=O)CC(=O)CC(=O)OO", "product": "COC(=O)CC(O)(O)CC(=O)OO", "reaction_enthalpy_kcal_per_mol": -10.6}
{"substituent": "chloro", "molecule": "COC(=O)CC(=O)CCl", "product": "COC(=O)CC(O)(O)CCl", "reaction_enthalpy_kcal_per_mol": -10.4}
{"substituent": "cyano", "molecule": "COC(=O)CC(=O)CC#N", "product": "COC(=O)CC(O)(O)CC#N", "reaction_enthalpy_kcal_per_mol": -10.3}
{"substituent": "phenyl", "molecule": "COC(=O)CC(=O)Cc1ccccc1", "product": "COC(=O)CC(O)(O)Cc1ccccc1", "reaction_enthalpy_kcal_per_mol": -9.7}
{"substituent": "methylsulfonyloxy", "molecule": "COC(=O)CC(=O)COS(C)(=O)=O", "product": "COC(=O)CC(O)(O)COS(C)(=O)=O", "reaction_enthalpy_kcal_per_mol": -9.5}
{"substituent": "methoxy", "molecule": "COCC(=O)CC(=O)OC", "product": "COCC(O)(O)CC(=O)OC", "reaction_enthalpy_kcal_per_mol": -9.3}
{"substituent": "trifluoromethyl", "molecule": "COC(=O)CC(=O)CC(F)(F)F", "product": "COC(=O)CC(O)(O)CC(F)(F)F", "reaction_enthalpy_kcal_per_mol": -9.0}

## Proton affinity

{"substituent": "trifluoromethyl", "molecule": "O=C(O)C(C(=O)O)C(F)(F)F", "product": "O=C(O)C(C(O)=[OH+])C(F)(F)F", "proton_affinity_kcal_per_mol": 191.2}
{"substituent": "chloromethyl", "molecule": "O=C(O)C(CCl)C(=O)O", "product": "O=C(O)C(CCl)C(O)=[OH+]", "proton_affinity_kcal_per_mol": 194.6}
{"substituent": "methoxycarbonyl", "molecule": "COC(=O)C(C(=O)O)C(=O)O", "product": "COC(=O)C(C(=O)O)C(O)=[OH+]", "proton_affinity_kcal_per_mol": 199.6}
{"substituent": "methylthio", "molecule": "CSC(C(=O)O)C(=O)O", "product": "CSC(C(=O)O)C(O)=[OH+]", "proton_affinity_kcal_per_mol": 200.5}
{"substituent": "dihydroxyboryl", "molecule": "O=C(O)C(B(O)O)C(=O)O", "product": "O=C(O)C(B(O)O)C(O)=[OH+]", "proton_affinity_kcal_per_mol": 200.8}
{"substituent": "4-chlorophenyl", "molecule": "O=C(O)C(C(=O)O)c1ccc(Cl)cc1", "product": "O=C(O)C(C(O)=[OH+])c1ccc(Cl)cc1", "proton_affinity_kcal_per_mol": 202.3}
{"substituent": "isopropyl", "molecule": "CC(C)C(C(=O)O)C(=O)O", "product": "CC(C)C(C(=O)O)C(O)=[OH+]", "proton_affinity_kcal_per_mol": 204.1}
{"substituent": "cyclobutyl", "molecule": "O=C(O)C(C(=O)O)C1CCC1", "product": "O=C(O)C(C(O)=[OH+])C1CCC1", "proton_affinity_kcal_per_mol": 204.4}